# Bond dissociation enthalpy by substituent (computed, isolated molecules, 298.15 K, ±0.02 eV)

| substituent | molecule | product | bond dissociation enthalpy (eV) |
| --- | --- | --- | --- |
| H | CC(C)(C)c1cccnc1 | CC(C)(C)c1[c]ccnc1 + [H] | 4.800 |
| chloro | CC(C)(C)c1cccnc1Cl | CC(C)(C)c1[c]ccnc1Cl + [H] | 4.777 |
| dimethylphosphoryl | CC(C)(C)c1cccnc1P(C)(C)=O | CC(C)(C)c1[c]ccnc1P(C)(C)=O + [H] | 4.748 |
| methylthio | CSc1ncccc1C(C)(C)C | CSc1ncc[c]c1C(C)(C)C + [H] | 4.758 |
| carboxy | CC(C)(C)c1cccnc1C(=O)O | CC(C)(C)c1[c]ccnc1C(=O)O + [H] | 4.765 |

| substituent | molecule | product | bond dissociation enthalpy (eV) |
| --- | --- | --- | --- |
| dimethylamino | COc1nc(N(C)C)c[nH]1 | COc1nc(N(C)C)[c][nH]1 + [H] | 4.601 |
| hydroxymethyl | COc1nc(CO)c[nH]1 | COc1nc(CO)[c][nH]1 + [H] | 5.245 |
| acetyl | COc1nc(C(C)=O)c[nH]1 | COc1nc(C(C)=O)[c][nH]1 + [H] | 5.283 |
| methoxy | COc1c[nH]c(OC)n1 | COc1[c][nH]c(OC)n1 + [H] | 4.870 |
| hydroxy | COc1nc(O)c[nH]1 | COc1nc(O)[c][nH]1 + [H] | 4.901 |

| substituent | molecule | product | bond dissociation enthalpy (eV) |
| --- | --- | --- | --- |
| 4-fluorophenyl | CC(=O)OCC(=O)C(=O)Cc1ccc(F)cc1 | CC(=O)OCC(=O)[C]=O + [CH2]c1ccc(F)cc1 | 3.169 |
| silyl | CC(=O)OCC(=O)C(=O)C[SiH3] | CC(=O)OCC(=O)[C]=O + [CH2][SiH3] | 3.678 |
| carbamoyl | CC(=O)OCC(=O)C(=O)CC(N)=O | CC(=O)OCC(=O)[C]=O + [CH2]C(N)=O | 3.522 |
| H | CC(=O)OCC(=O)C(C)=O | CC(=O)OCC(=O)[C]=O + [CH3] | 3.731 |
| propynyl | CC#CCC(=O)C(=O)COC(C)=O | [CH2]C#CC + CC(=O)OCC(=O)[C]=O | 3.121 |